Conformers of FC(F)(F)O[C@@H]1N[C@H]2CCC[C@H]2N1, calculated (isolated molecules, atoms numbered as in the SMILES, hydrogens last, ±0.1 kcal/mol)

conformer: shape, relative energy (kcal/mol)
1: F1-C2-O5-C6 56°; C2-O5-C6-N7 -94°, 0.00
2: F1-C2-O5-C6 65°; C2-O5-C6-N7 -153°, 1.67
3: F1-C2-O5-C6 -174°; C2-O5-C6-N7 -144°, 4.70
4: F1-C2-O5-C6 -61°; C2-O5-C6-N7 -117°, 5.19
5: F1-C2-O5-C6 62°; C2-O5-C6-N7 -133°, 5.28